## Geometry (calculated, isolated molecules, Å, at the energy minimum)

### O=[N+]([O-])c1ccc(COCc2ccco2)cc1, C12H11NO4

28
O=[N+]([O-])c1ccc(COCc2ccco2)cc1
O 2.0364 -1.9708 -3.6974
N 1.2172 -2.3318 -2.8642
O 0.4218 -3.2467 -3.0232
C 1.1849 -1.6150 -1.5856
C 0.2813 -2.0168 -0.6143
C 0.2479 -1.3267 0.5891
C 1.0959 -0.2429 0.8063
C 1.0781 0.4960 2.1242
O -0.1676 0.4729 2.7864
C -1.0658 1.4894 2.3581
C -1.5418 1.3291 0.9620
C -1.2403 1.9646 -0.1997
C -1.9570 1.2823 -1.2328
C -2.6404 0.2886 -0.6145
O -2.4080 0.3045 0.7234
C 1.9968 0.1338 -0.1886
C 2.0520 -0.5505 -1.3941
H -0.3751 -2.8502 -0.8088
H -0.4565 -1.6087 1.3579
H 1.7828 0.0204 2.8077
H 1.4111 1.5285 1.9693
H -0.5898 2.4703 2.4502
H -1.9018 1.4380 3.0522
H -0.5761 2.8045 -0.3060
H -1.9624 1.4996 -2.2857
H -3.3136 -0.4710 -0.9659
H 2.6536 0.9788 -0.0269
H 2.7366 -0.2703 -2.1788

Rotational constants (GHz): 0.846, 0.331, 0.284

### OB(O)COCC(F)F, C3H7BF2O3

16
OB(O)COCC(F)F
O 2.5053 -1.7832 -1.5979
B 1.8717 -0.7708 -0.9530
O 2.5291 0.3756 -0.6479
C 0.3496 -0.9523 -0.5662
O -0.0565 0.2005 0.1680
C -1.4096 0.1601 0.5312
C -1.7163 1.4210 1.2940
F -1.6481 2.4962 0.4731
F -2.9880 1.3477 1.7643
H 3.4198 -1.5690 -1.7937
H 1.9372 0.9880 -0.2007
H 0.1981 -1.8567 0.0338
H -0.2679 -1.0626 -1.4653
H -1.6212 -0.6985 1.1761
H -2.0616 0.1131 -0.3468
H -1.0415 1.5909 2.1312

Rotational constants (GHz): 4.603, 0.593, 0.545